**Calculated acidities (isolated molecules, 298.15 K, from a machine-learned potential, ±0.5 kcal/mol)**

CCNC(=O)C(N)S:

{"ion_formed": "CCNC(=O)C(N)[S-]", "atom": "S", "deprotonation_enthalpy_kcal_per_mol": 340.1}
{"ion_formed": "CC[N-]C(=O)C(N)S", "atom": "N", "deprotonation_enthalpy_kcal_per_mol": 352.6}
{"ion_formed": "CCNC(=O)[C-](N)S", "atom": "C", "deprotonation_enthalpy_kcal_per_mol": 365.8}

CC(=O)CC(=O)C=CF:

{"ion_formed": "CC(=O)[CH-]C(=O)C=CF", "atom": "C", "deprotonation_enthalpy_kcal_per_mol": 340.6}
{"ion_formed": "[CH2-]C(=O)CC(=O)C=CF", "atom": "C", "deprotonation_enthalpy_kcal_per_mol": 353.4}